**Conformers, calculated (gas phase, atoms numbered as in the SMILES, hydrogens last, from a machine-learned potential, ±0.1 kcal/mol)**

**CC(=O)CNC(=O)[C@@H](N)C(=O)O**

| conformer | shape | relative energy (kcal/mol) |
| --- | --- | --- |
| 1 | C1-C2-C4-N5 179°; C2-C4-N5-C6 -177°; C4-N5-C6-O7 0°; N5-C6-C8-N9 3°; C6-C8-N9-H20 128°; hydrogen bond N9-H···O11 2.15 Å; hydrogen bond O12-H···O7 1.74 Å | 0.00 |
| 2 | C1-C2-C4-N5 -28°; C2-C4-N5-C6 92°; C4-N5-C6-O7 0°; N5-C6-C8-N9 0°; C6-C8-N9-H20 130°; hydrogen bond N5-H···N9 2.12 Å; hydrogen bond N9-H···O11 2.13 Å; hydrogen bond O12-H···O7 1.77 Å | 1.48 |
| 3 | C1-C2-C4-N5 -29°; C2-C4-N5-C6 94°; C4-N5-C6-O7 -5°; N5-C6-C8-N9 -170°; C6-C8-N9-H20 -5°; hydrogen bond N5-H···O11 2.03 Å; hydrogen bond N9-H···O7 2.08 Å; hydrogen bond O12-H···N9 1.87 Å | 2.01 |
| 4 | C1-C2-C4-N5 -4°; C2-C4-N5-C6 83°; C4-N5-C6-O7 -5°; N5-C6-C8-N9 -169°; C6-C8-N9-H20 -7°; hydrogen bond N5-H···O11 2.04 Å; hydrogen bond N9-H···O7 2.08 Å; hydrogen bond O12-H···N9 1.87 Å | 2.12 |

**CC(=O)CNC(=O)[C@@H](N)C(C)(C)C**

| conformer | shape | relative energy (kcal/mol) |
| --- | --- | --- |
| 1 | C1-C2-C4-N5 -178°; C2-C4-N5-C6 -167°; C4-N5-C6-O7 -8°; N5-C6-C8-N9 137°; C6-C8-N9-H21 -73° | 0.00 |
| 2 | C1-C2-C4-N5 -161°; C2-C4-N5-C6 69°; C4-N5-C6-O7 7°; N5-C6-C8-N9 -23°; C6-C8-N9-H21 175° | 0.19 |
| 3 | C1-C2-C4-N5 -178°; C2-C4-N5-C6 -178°; C4-N5-C6-O7 -3°; N5-C6-C8-N9 6°; C6-C8-N9-H21 84° | 0.75 |

**CC(=O)CNC(=O)[C@@H](N)C(C)C**

| conformer | shape | relative energy (kcal/mol) |
| --- | --- | --- |
| 1 | C1-C2-C4-N5 -178°; C2-C4-N5-C6 -179°; C4-N5-C6-O7 -3°; N5-C6-C8-N9 11°; C6-C8-N9-H20 83° | 0.00 |
| 2 | C1-C2-C4-N5 -167°; C2-C4-N5-C6 71°; C4-N5-C6-O7 14°; N5-C6-C8-N9 17°; C6-C8-N9-H20 -158°; hydrogen bond N5-H···N9 2.12 Å | 0.13 |
| 3 | C1-C2-C4-N5 -162°; C2-C4-N5-C6 72°; C4-N5-C6-O7 6°; N5-C6-C8-N9 -18°; C6-C8-N9-H20 166° | 1.04 |
| 4 | C1-C2-C4-N5 -180°; C2-C4-N5-C6 -172°; C4-N5-C6-O7 -4°; N5-C6-C8-N9 163°; C6-C8-N9-H20 -81° | 1.18 |
| 5 | C1-C2-C4-N5 180°; C2-C4-N5-C6 -180°; C4-N5-C6-O7 -1°; N5-C6-C8-N9 151°; C6-C8-N9-H20 38° | 2.17 |

**CC(=O)CNC(=O)[C@@H](N)C1CC1**

| conformer | shape | relative energy (kcal/mol) |
| --- | --- | --- |
| 1 | C1-C2-C4-N5 -179°; C2-C4-N5-C6 179°; C4-N5-C6-O7 1°; N5-C6-C8-N9 -24°; C6-C8-N9-H20 166° | 0.00 |
| 2 | C1-C2-C4-N5 179°; C2-C4-N5-C6 -162°; C4-N5-C6-O7 -3°; N5-C6-C8-N9 -24°; C6-C8-N9-H20 165° | 0.02 |
| 3 | C1-C2-C4-N5 -168°; C2-C4-N5-C6 76°; C4-N5-C6-O7 16°; N5-C6-C8-N9 -20°; C6-C8-N9-H20 -77° | 0.43 |
| 4 | C1-C2-C4-N5 -28°; C2-C4-N5-C6 93°; C4-N5-C6-O7 0°; N5-C6-C8-N9 -23°; C6-C8-N9-H20 164° | 0.68 |
| 5 | C1-C2-C4-N5 180°; C2-C4-N5-C6 176°; C4-N5-C6-O7 -1°; N5-C6-C8-N9 9°; C6-C8-N9-H20 83° | 1.38 |

**CC(=O)CNC(=O)[C@@H](N)CN**

| conformer | shape | relative energy (kcal/mol) |
| --- | --- | --- |
| 1 | C1-C2-C4-N5 -168°; C2-C4-N5-C6 65°; C4-N5-C6-O7 12°; N5-C6-C8-N9 0°; C6-C8-N9-H19 -141°; hydrogen bond N5-H···N9 2.13 Å; hydrogen bond N9-H···N11 2.26 Å; hydrogen bond N11-H···O3 2.28 Å | 0.00 |
| 2 | C1-C2-C4-N5 179°; C2-C4-N5-C6 175°; C4-N5-C6-O7 1°; N5-C6-C8-N9 23°; C6-C8-N9-H19 -160° | 0.44 |
| 3 | C1-C2-C4-N5 167°; C2-C4-N5-C6 -75°; C4-N5-C6-O7 -14°; N5-C6-C8-N9 -23°; C6-C8-N9-H19 163°; hydrogen bond N5-H···N9 2.15 Å | 1.71 |
| 4 | C1-C2-C4-N5 165°; C2-C4-N5-C6 -68°; C4-N5-C6-O7 -16°; N5-C6-C8-N9 177°; C6-C8-N9-H19 52°; hydrogen bond N5-H···N11 2.02 Å | 2.13 |
| 5 | C1-C2-C4-N5 178°; C2-C4-N5-C6 -167°; C4-N5-C6-O7 -1°; N5-C6-C8-N9 -17°; C6-C8-N9-H19 -78° | 2.83 |

**CC(=O)CNC(=O)[C@@H](N)Cl**

| conformer | shape | relative energy (kcal/mol) |
| --- | --- | --- |
| 1 | C1-C2-C4-N5 -178°; C2-C4-N5-C6 178°; C4-N5-C6-O7 -3°; N5-C6-C8-N9 150°; C6-C8-N9-H18 169° | 0.00 |
| 2 | C1-C2-C4-N5 -178°; C2-C4-N5-C6 180°; C4-N5-C6-O7 -1°; N5-C6-C8-N9 14°; C6-C8-N9-H18 -168° | 2.05 |
| 3 | C1-C2-C4-N5 -168°; C2-C4-N5-C6 74°; C4-N5-C6-O7 17°; N5-C6-C8-N9 36°; C6-C8-N9-H18 65° | 2.76 |
| 4 | C1-C2-C4-N5 168°; C2-C4-N5-C6 -76°; C4-N5-C6-O7 -13°; N5-C6-C8-N9 13°; C6-C8-N9-H18 -168° | 2.93 |
| 5 | C1-C2-C4-N5 -31°; C2-C4-N5-C6 94°; C4-N5-C6-O7 -4°; N5-C6-C8-N9 15°; C6-C8-N9-H18 -166° | 3.92 |